**Conformers, calculated (gas phase, atoms numbered as in the SMILES, hydrogens last, ±0.1 kcal/mol)**

**CC(=O)N/C=C/C=C\CCO**

conformer	shape	ΔE (kcal/mol)
1	C1-C2-N4-C5 178°; C2-N4-C5-C6 -179°; C5-C6-C7-C8 -179°; C7-C8-C9-C10 -105°; C8-C9-C10-O11 -178°	0.00
2	C1-C2-N4-C5 177°; C2-N4-C5-C6 2°; C5-C6-C7-C8 -179°; C7-C8-C9-C10 83°; C8-C9-C10-O11 58°	1.31
3	C1-C2-N4-C5 176°; C2-N4-C5-C6 1°; C5-C6-C7-C8 179°; C7-C8-C9-C10 95°; C8-C9-C10-O11 176°	1.36
4	C1-C2-N4-C5 0°; C2-N4-C5-C6 -178°; C5-C6-C7-C8 -178°; C7-C8-C9-C10 -105°; C8-C9-C10-O11 180°	1.49
5	C1-C2-N4-C5 1°; C2-N4-C5-C6 180°; C5-C6-C7-C8 179°; C7-C8-C9-C10 -119°; C8-C9-C10-O11 -63°	1.52

**CC(=O)N/C=C\C=C\CCO**

conformer	shape	ΔE (kcal/mol)
1	C1-C2-N4-C5 176°; C2-N4-C5-C6 -178°; C5-C6-C7-C8 -54°; C7-C8-C9-C10 -122°; C8-C9-C10-O11 53°	0.00
2	C1-C2-N4-C5 178°; C2-N4-C5-C6 -178°; C5-C6-C7-C8 -177°; C7-C8-C9-C10 7°; C8-C9-C10-O11 -64°	0.19
3	C1-C2-N4-C5 -180°; C2-N4-C5-C6 179°; C5-C6-C7-C8 180°; C7-C8-C9-C10 116°; C8-C9-C10-O11 180°	0.27
4	C1-C2-N4-C5 178°; C2-N4-C5-C6 -179°; C5-C6-C7-C8 179°; C7-C8-C9-C10 -117°; C8-C9-C10-O11 -175°	0.34
5	C1-C2-N4-C5 -178°; C2-N4-C5-C6 180°; C5-C6-C7-C8 180°; C7-C8-C9-C10 2°; C8-C9-C10-O11 -178°	1.08

**C=C(F)c1nc(OC(F)(F)F)nn1[C@H](C)COC(C)(C)OCC**

conformer	shape	ΔE (kcal/mol)
1	C1-C2-C4-N5 14°; N5-C6-O7-C8 4°; C6-O7-C8-F9 60°; N12-N13-C14-C15 51°; N13-C14-C16-O17 -58°	0.00
2	C1-C2-C4-N5 -127°; N5-C6-O7-C8 -167°; C6-O7-C8-F9 175°; N12-N13-C14-C15 35°; N13-C14-C16-O17 68°	0.21
3	C1-C2-C4-N5 -16°; N5-C6-O7-C8 -1°; C6-O7-C8-F9 180°; N12-N13-C14-C15 -111°; N13-C14-C16-O17 -45°	0.34
4	C1-C2-C4-N5 16°; N5-C6-O7-C8 -26°; C6-O7-C8-F9 -51°; N12-N13-C14-C15 49°; N13-C14-C16-O17 -62°	0.48
5	C1-C2-C4-N5 -15°; N5-C6-O7-C8 -10°; C6-O7-C8-F9 -176°; N12-N13-C14-C15 -111°; N13-C14-C16-O17 -171°	0.52